Bond lengths and angles of O=[N+]([O-])[C@H]1NCO[C@@H]2CCCCC[C@]21NS(=O)(=O)[C@@H]1CCCNC1 (calculated, isolated molecules, atoms numbered as in the SMILES, hydrogens last)

bond: length (Å)
O1=N2: 1.224
N2-O3: 1.219
N2-C4: 1.519
C4-N5: 1.432
N5-C6: 1.441
C6-O7: 1.422
O7-C8: 1.429
C8-C9: 1.520
C9-C10: 1.525
C10-C11: 1.526
C11-C12: 1.546
C12-C13: 1.531
C13-C14: 1.541
C14-N15: 1.477
N15-S16: 1.645
S16=O17: 1.431
S16=O18: 1.436
S16-C19: 1.776
C19-C20: 1.524
C20-C21: 1.527
C21-C22: 1.525
C22-N23: 1.459
N23-C24: 1.454
C14-C4: 1.565
C24-C19: 1.535
C14-C8: 1.546

angle: value (degrees)
O1-N2-O3: 125.0
O1-N2-C4: 118.0
O3-N2-C4: 117.0
N2-C4-N5: 109.4
N2-C4-C14: 109.8
N5-C4-C14: 114.8
C4-N5-C6: 115.7
N5-C6-O7: 113.4
C6-O7-C8: 111.1
O7-C8-C9: 105.7
O7-C8-C14: 108.2
C9-C8-C14: 116.1
C8-C9-C10: 116.0
C9-C10-C11: 115.2